Calculated reaction enthalpies from bond strengths (isolated molecules, 298.15 K, bond dissociation enthalpies in kcal/mol, ±0.5 kcal/mol):

N#Cc1ccc([N+](=O)[O-])cc1-c1ccccc1 + O (water) → Oc1ccccc1 (phenol) + N#Cc1ccc([N+](=O)[O-])cc1; broken C-C in N#Cc1ccc([N+](=O)[O-])cc1-c1ccccc1 120.2, O-H in O (water) 118.6; formed C-O in Oc1ccccc1 (phenol) 111.3, C-H in N#Cc1ccc([N+](=O)[O-])cc1 115.4; ΔH 238.8 - 226.7 = 12.1 kcal/mol

CN=C(C)[SiH3] + F (hydrogen fluoride) → CF (fluoromethane) + CC(=N)[SiH3]; broken C-N in CN=C(C)[SiH3] 66.7, F-H in F (hydrogen fluoride) 136.3; formed C-F in CF (fluoromethane) 110.3, N-H in CC(=N)[SiH3] 84.8; ΔH 203.0 - 195.1 = 7.9 kcal/mol

O=C(CO)NCO + C (methane) → CCC(=O)NCO + O (water); broken C-O in O=C(CO)NCO 91.3, C-H in C (methane) 104.7; formed C-C in CCC(=O)NCO 86.3, O-H in O (water) 118.6; ΔH 196.0 - 204.9 = -8.9 kcal/mol